**Electron affinities of radicals, computed (gas phase, 298.15 K, ±0.02 eV)**

| radical | anion | electron affinity (eV) |
| --- | --- | --- |
| [CH2]C(=O)Oc1ccc(Br)s1 | [CH2-]C(=O)Oc1ccc(Br)s1 | 2.476 |